Bonds broken and formed, computed (gas phase, 298.15 K, bond dissociation enthalpies in kJ/mol, machine-learned potential, ±2 kJ/mol)

Cc1ccc(C2C3C=CC32)cc1 + water (O) -> Cc1ccc(O)cc1 + C1=CC2CC12; broken C-C in Cc1ccc(C2C3C=CC32)cc1 462.2, O-H in water (O) 496.4; formed C-O in Cc1ccc(O)cc1 465.2, C-H in C1=CC2CC12 444.9; ΔH 958.6 - 910.1 = 48.5 kJ/mol